## Calculated geometry of C[C@@](N)(NS(=O)(=O)[C@@H]1CCN[C@@H]1[Si](C)(C)C)Oc1ccccn1, C14H26N4O3SSi (gas phase, Å, at the energy minimum)

Rotational constants (GHz): 0.500, 0.133, 0.127

49
C[C@@](N)(NS(=O)(=O)[C@@H]1CCN[C@@H]1[Si](C)(C)C)Oc1ccccn1
H -3.3610 0.7441 -0.7202
H 5.3531 1.9062 4.4352
O -2.6943 -1.2292 0.6143
H 2.1400 -0.1292 -1.0914
C -0.5041 -1.9568 -0.5341
C -2.2299 -0.4739 -4.3420
H -1.5354 0.3498 -4.5209
H 0.6561 3.1751 1.8699
H -0.9658 2.9999 1.1654
H -2.3478 1.6198 -1.8757
H -4.6712 -1.9283 -2.8097
O -0.7580 -1.6565 2.0735
N -0.8214 0.4350 0.6898
C 3.5819 0.2831 2.0538
C -0.0207 1.1546 1.6501
H -0.6164 0.0822 3.2431
H 1.3502 -1.6241 0.5611
H -1.8316 -1.3633 -4.8335
S -1.2864 -1.1330 0.8477
C -0.8031 -1.3261 -1.9010
C 3.2820 2.1807 3.9719
H -0.5381 0.6102 -0.2791
H 0.2903 0.1558 -2.8551
N 0.2059 -0.2507 -1.9325
H 3.1173 2.9388 4.7260
C 0.0429 2.5973 1.1858
C -3.7337 -2.1617 -2.3022
H 0.4773 2.6428 0.1879
C 4.5256 1.6061 3.8111
H -3.9454 -2.3354 -1.2488
C 2.3614 0.9366 2.2963
H -3.1665 -0.2148 -4.8389
N 2.2060 1.8614 3.2312
Si -2.5225 -0.7639 -2.5109
N -0.5586 1.0500 2.9542
H 1.4400 -2.8925 -0.6571
H 0.0373 1.5612 3.5905
H -0.5324 -2.1225 -2.6209
H 3.6368 -0.4673 1.2793
H 1.9625 -1.3870 -2.3324
H -3.3462 -3.0845 -2.7382
C 4.6709 0.6296 2.8217
O 1.3412 0.5644 1.5047
C 1.0315 -1.9084 -0.4374
C -3.1075 0.8426 -1.7729
H -0.9098 -2.9652 -0.4530
H -3.9931 1.1787 -2.3167
C 1.4657 -0.8803 -1.4992
H 5.6250 0.1484 2.6588